# Tautomers, computed (gas phase, 298.15 K, ±1.4 kJ/mol)

tautomer A,tautomer B,ΔH (A to B) (kJ/mol),ΔG (A to B) (kJ/mol)
O=C1CCC(F)=N1,Oc1ccc(F)[nH]1,64,63
OC1=NC(F)=CC1,Oc1ccc(F)[nH]1,13,10
OC1=CCC(F)=N1,Oc1ccc(F)[nH]1,3,0
O=C1CC=C(F)N1,Oc1ccc(F)[nH]1,49,48
O=C1CCC(O)=N1,Oc1ccc(O)[nH]1,90,88
O=C1CCC(=O)N1,Oc1ccc(O)[nH]1,157,154
OC1=CCC(O)=N1,Oc1ccc(O)[nH]1,20,16
O=C1CC=C(O)N1,Oc1ccc(O)[nH]1,55,54
OC1=CCC(S)=N1,Oc1ccc(S)[nH]1,-24,-25
OC1=NC(=S)CC1,Oc1ccc(S)[nH]1,16,15
O=C1CCC(S)=N1,Oc1ccc(S)[nH]1,36,36
OC1=CCC(=S)N1,Oc1ccc(S)[nH]1,-7,-9
S=C1CCC(Cl)=N1,Sc1ccc(Cl)[nH]1,-32,-31
S=C1CC=C(Cl)N1,Sc1ccc(Cl)[nH]1,-18,-19
SC1=CCC(Cl)=N1,Sc1ccc(Cl)[nH]1,-46,-44
SC1=NC(Cl)=CC1,Sc1ccc(Cl)[nH]1,-43,-43
S=C1CCC(S)=N1,Sc1ccc(S)[nH]1,-27,-26
SC1=CCC(S)=N1,Sc1ccc(S)[nH]1,-47,-44
S=C1CCC(=S)N1,Sc1ccc(S)[nH]1,31,30
S=C1CC=C(S)N1,Sc1ccc(S)[nH]1,-27,-24
C#CCc1ccn[nH]1,C#CCc1cc[nH]n1,-1,-1